Computed bond strengths (isolated molecules, 298.15 K, from a machine-learned potential, ±0.018 eV)

**FC(F)(F)CSCS**

bond: radicals formed | bond dissociation enthalpy (eV)
C-S: FC(F)(F)C[S] + [CH2]S | 2.981
C-S: [CH2]SCC(F)(F)F + [SH] (sulfanyl radical) | 2.982
C-S: [CH2]C(F)(F)F + [S]CS | 3.275
S-H: FC(F)(F)CSC[S] + [H] (hydrogen atom) | 3.804
C-H: FC(F)(F)CS[CH]S + [H] (hydrogen atom) | 3.985
C-C: F[C](F)F + [CH2]SCS | 4.017
C-H: FC(F)(F)[CH]SCS + [H] (hydrogen atom) | 4.156
C-F: [F] (fluorine atom) + F[C](F)CSCS | 5.460

**FCSCC1CC1**

C-S: FC[S] + [CH2]C1CC1 | 3.116
C-S: [CH2]F + [S]CC1CC1 | 3.286
C-C: [CH2]SCF + [CH]1CC1 | 4.044
C-H: FCS[CH]C1CC1 + [H] (hydrogen atom) | 4.060
C-H: F[CH]SCC1CC1 + [H] (hydrogen atom) | 4.156
C-F: [F] (fluorine atom) + [CH2]SCC1CC1 | 4.565
C-H: FCSC[C]1CC1 + [H] (hydrogen atom) | 4.602
C-H: FCSCC1[CH]C1 + [H] (hydrogen atom) | 4.720

**FCSCF**

C-S: [CH2]F + FC[S] | 3.255
C-H: F[CH]SCF + [H] (hydrogen atom) | 4.221
C-F: [F] (fluorine atom) + [CH2]SCF | 4.584

**FCSCS**

C-S: FC[S] + [CH2]S | 2.938
C-S: [CH2]SCF + [SH] (sulfanyl radical) | 2.978
C-S: [CH2]F + [S]CS | 3.291
S-H: FCSC[S] + [H] (hydrogen atom) | 3.786
C-H: FCS[CH]S + [H] (hydrogen atom) | 3.959
C-H: F[CH]SCS + [H] (hydrogen atom) | 4.198
C-F: [F] (fluorine atom) + [CH2]SCS | 4.576